**Conformers, calculated (isolated molecules, atoms numbered as in the SMILES, hydrogens last, ±0.1 kcal/mol)**

**O=C(C[C@@H]1CC[C@H]2NCC[C@H]2C1)c1cc2ncnnc2cn1**

conformer: shape | relative energy (kcal/mol)
1: O1-C2-C3-C4 -103°; C2-C3-C4-C5 -176°; O1-C2-C13-C14 5°; C3 on C4 equatorial; N8 on C7 equatorial; C10 on C11 axial | 0.00
2: O1-C2-C3-C4 -11°; C2-C3-C4-C5 -71°; O1-C2-C13-C14 2°; C3 on C4 equatorial; N8 on C7 equatorial; C10 on C11 axial | 0.04
3: O1-C2-C3-C4 102°; C2-C3-C4-C5 -66°; O1-C2-C13-C14 -2°; C3 on C4 equatorial; N8 on C7 equatorial; C10 on C11 axial | 0.05
4: O1-C2-C3-C4 103°; C2-C3-C4-C5 -67°; O1-C2-C13-C14 -3°; C3 on C4 equatorial; N8 on C7 equatorial; C10 on C11 axial | 0.29

**Cc1cc([C@@H](CO)Sc2ccccc2)c([N+](=O)[O-])n1C**

1: C3-C4-C5-C6 -25°; C4-C5-C6-O7 67°; C5-C6-O7-H28 49°; C4-C5-S8-C9 160°; C5-S8-C9-C10 -74° | 0.00
2: C3-C4-C5-C6 -27°; C4-C5-C6-O7 64°; C5-C6-O7-H28 51°; C4-C5-S8-C9 18°; C5-S8-C9-C10 -83° | 0.21
3: C3-C4-C5-C6 -51°; C4-C5-C6-O7 -173°; C5-C6-O7-H28 -51°; C4-C5-S8-C9 58°; C5-S8-C9-C10 70° | 1.36

**C[C@@H](COc1c(S(C)(=O)=O)nnc(S)c1F)c1csnn1**

1: C1-C2-C3-O4 64°; C2-C3-O4-C5 85°; C3-O4-C5-C6 -150°; C5-C6-S7-C8 -176°; N12-C13-S14-H31 -1° | 0.00
2: C1-C2-C3-O4 -173°; C2-C3-O4-C5 163°; C3-O4-C5-C6 -153°; C5-C6-S7-C8 180°; N12-C13-S14-H31 0° | 1.39
3: C1-C2-C3-O4 -173°; C2-C3-O4-C5 -176°; C3-O4-C5-C6 177°; C5-C6-S7-C8 176°; N12-C13-S14-H31 0° | 1.56
4: C1-C2-C3-O4 -172°; C2-C3-O4-C5 -170°; C3-O4-C5-C6 174°; C5-C6-S7-C8 178°; N12-C13-S14-H31 -179° | 2.46

**OC[C@@H]([SiH3])Br**

1: H6-O1-C2-C3 60°; O1-C2-C3-Si4 177° | 0.00
2: H6-O1-C2-C3 -63°; O1-C2-C3-Si4 -50° | 0.06
3: H6-O1-C2-C3 179°; O1-C2-C3-Si4 57° | 1.91
4: H6-O1-C2-C3 -73°; O1-C2-C3-Si4 69° | 2.00
5: H6-O1-C2-C3 169°; O1-C2-C3-Si4 173° | 2.56

**Sc1c[nH]c(Cc2ccccc2)n1**

1: H14-S1-C2-C3 -122°; N4-C5-C6-C7 23°; C5-C6-C7-C8 -96° | 0.00
2: H14-S1-C2-C3 -125°; N4-C5-C6-C7 8°; C5-C6-C7-C8 77° | 0.07
3: H14-S1-C2-C3 -179°; N4-C5-C6-C7 -27°; C5-C6-C7-C8 103° | 0.34
4: H14-S1-C2-C3 -5°; N4-C5-C6-C7 16°; C5-C6-C7-C8 78° | 1.08
5: H14-S1-C2-C3 1°; N4-C5-C6-C7 26°; C5-C6-C7-C8 75° | 1.08

**N#CC[C@@H](O)/C=C/C(=O)c1ccc(N)cc1**

1: C2-C3-C4-O5 60°; C3-C4-O5-H20 -64°; C3-C4-C6-C7 -121°; C6-C7-C8-O9 -9°; C7-C8-C10-C11 172° | 0.00
2: C2-C3-C4-O5 173°; C3-C4-O5-H20 174°; C3-C4-C6-C7 95°; C6-C7-C8-O9 -29°; C7-C8-C10-C11 166° | 0.45
3: C2-C3-C4-O5 -59°; C3-C4-O5-H20 62°; C3-C4-C6-C7 -131°; C6-C7-C8-O9 -9°; C7-C8-C10-C11 172° | 0.80
4: C2-C3-C4-O5 -62°; C3-C4-O5-H20 75°; C3-C4-C6-C7 0°; C6-C7-C8-O9 -22°; C7-C8-C10-C11 167° | 0.96